Calculated bond dissociation enthalpies (gas phase, 298.15 K, some bonds left out, ±1.9 kJ/mol)

CCOC1CCOCC1

{"bond": "C-H", "radicals_formed": "[CH2]COC1CCOCC1 + hydrogen atom ([H])", "bond_dissociation_enthalpy_kj_per_mol": 428.8}
{"bond": "C-H", "radicals_formed": "CCOC1[CH]COCC1 + hydrogen atom ([H])", "bond_dissociation_enthalpy_kj_per_mol": 423.4}
{"bond": "C-H", "radicals_formed": "CCOC1C[CH]OCC1 + hydrogen atom ([H])", "bond_dissociation_enthalpy_kj_per_mol": 401.1}
{"bond": "C-H", "radicals_formed": "CCO[C]1CCOCC1 + hydrogen atom ([H])", "bond_dissociation_enthalpy_kj_per_mol": 397.5}
{"bond": "C-H", "radicals_formed": "C[CH]OC1CCOCC1 + hydrogen atom ([H])", "bond_dissociation_enthalpy_kj_per_mol": 394.5}
{"bond": "C-O", "radicals_formed": "CC[O] + [CH]1CCOCC1", "bond_dissociation_enthalpy_kj_per_mol": 362.8}
{"bond": "C-C", "radicals_formed": "methyl radical ([CH3]) + [CH2]OC1CCOCC1", "bond_dissociation_enthalpy_kj_per_mol": 362.6}
{"bond": "C-O", "radicals_formed": "ethyl radical ([CH2]C) + [O]C1CCOCC1", "bond_dissociation_enthalpy_kj_per_mol": 359.8}

CCOC1CCS1

{"bond": "C-H", "radicals_formed": "[CH2]COC1CCS1 + hydrogen atom ([H])", "bond_dissociation_enthalpy_kj_per_mol": 429.3}
{"bond": "C-H", "radicals_formed": "CCOC1[CH]CS1 + hydrogen atom ([H])", "bond_dissociation_enthalpy_kj_per_mol": 420.6}
{"bond": "C-H", "radicals_formed": "C[CH]OC1CCS1 + hydrogen atom ([H])", "bond_dissociation_enthalpy_kj_per_mol": 401.9}
{"bond": "C-H", "radicals_formed": "CCOC1C[CH]S1 + hydrogen atom ([H])", "bond_dissociation_enthalpy_kj_per_mol": 393.7}
{"bond": "C-H", "radicals_formed": "CCO[C]1CCS1 + hydrogen atom ([H])", "bond_dissociation_enthalpy_kj_per_mol": 387.5}
{"bond": "C-C", "radicals_formed": "methyl radical ([CH3]) + [CH2]OC1CCS1", "bond_dissociation_enthalpy_kj_per_mol": 370.9}
{"bond": "C-O", "radicals_formed": "CC[O] + [CH]1CCS1", "bond_dissociation_enthalpy_kj_per_mol": 352.7}